Deprotonation enthalpies, computed (gas phase, 298.15 K, machine-learned potential, ±2 kJ/mol)

**NC(F)C(=O)NCc1ccc(C(F)(F)F)cc1**

{"ion_formed": "NC(F)C(=O)[N-]Cc1ccc(C(F)(F)F)cc1", "atom": "N", "deprotonation_enthalpy_kj_per_mol": 1432.3}
{"ion_formed": "N[C-](F)C(=O)NCc1ccc(C(F)(F)F)cc1", "atom": "C", "deprotonation_enthalpy_kj_per_mol": 1546.3}

**NC(N)C(=O)NCC(=O)O**

{"ion_formed": "NC(N)C(=O)NCC(=O)[O-]", "atom": "O", "deprotonation_enthalpy_kj_per_mol": 1395.4}
{"ion_formed": "NC(N)C(=O)[N-]CC(=O)O", "atom": "N", "deprotonation_enthalpy_kj_per_mol": 1404.6}
{"ion_formed": "NC(N)C(=O)N[CH-]C(=O)O", "atom": "C", "deprotonation_enthalpy_kj_per_mol": 1493.5}

**NC(N)C(=O)NCC=O**

{"ion_formed": "NC(N)C(=O)[N-]CC=O", "atom": "N", "deprotonation_enthalpy_kj_per_mol": 1453.2}
{"ion_formed": "NC(N)C(=O)N[CH-]C=O", "atom": "C", "deprotonation_enthalpy_kj_per_mol": 1468.2}
{"ion_formed": "N[C-](N)C(=O)NCC=O", "atom": "C", "deprotonation_enthalpy_kj_per_mol": 1550.5}
{"ion_formed": "[NH-]C(N)C(=O)NCC=O", "atom": "N", "deprotonation_enthalpy_kj_per_mol": 1553.0}

**NC(N)C(=O)NCCF**

{"ion_formed": "NC(N)C(=O)[N-]CCF", "atom": "N", "deprotonation_enthalpy_kj_per_mol": 1468.8}
{"ion_formed": "[NH-]C(N)C(=O)NCCF", "atom": "N", "deprotonation_enthalpy_kj_per_mol": 1567.4}
{"ion_formed": "N[C-](N)C(=O)NCCF", "atom": "C", "deprotonation_enthalpy_kj_per_mol": 1569.1}